# Enthalpies of isomers, calculated (isolated molecules, 298.15 K)

## C7H12ClNO (±1.9 kJ/mol)

| isomer | relative enthalpy (kJ/mol) |
| --- | --- |
| CC(=O)[C@@H]1CCC[C@@H](Cl)N1 | 0 |
| C=C(C)CC(=N)OCCCl | 97 |
| C=C(C)COC(=N)CCCl | 102 |
| N=C(CC1CC1)OCCCl | 135 |

## C7H7N9O2 (±3 kJ/mol)

| isomer | relative enthalpy (kJ/mol) |
| --- | --- |
| CC(=O)Nc1ncc(NC(=O)n2cnnn2)nn1 | 0 |
| CN/C(=N\O)c1ncnnc1C(=O)c1nnn[nH]1 | 279 |

## C6H8O2S2 (±1.9 kJ/mol)

| isomer | relative enthalpy (kJ/mol) |
| --- | --- |
| OC(O)(CS)c1cccs1 | 0 |
| OC(O)(S)Cc1cccs1 | 10 |
| C=C[C@@H](S)S/C=C/C(=O)O | 74 |
| CC#CCC(=S)S(C)(=O)=O | 272 |
| C#CCCC(=S)S(C)(=O)=O | 274 |

## C5H12N2O3Si (±2 kJ/mol)

| isomer | relative enthalpy (kJ/mol) |
| --- | --- |
| C[Si](C)(C)NC(=O)NC(=O)O | 0 |
| CC(=O)NCO[SiH2]NC(C)=O | 84 |
| CC(=O)O[C@@H](N)C(=O)NC[SiH3] | 317 |
| CC(=O)OCNC(=O)[C@@H](N)[SiH3] | 318 |
| COC(=O)[C@@H](N)C(=O)NC[SiH3] | 351 |

## C12H14OS (±1 kJ/mol)

| isomer | relative enthalpy (kJ/mol) |
| --- | --- |
| C=C[C@@H](OC)S/C=C/c1ccccc1 | 0 |
| C=C[C@@H](OC)S/C=C\c1ccccc1 | 2 |

## C8H10S2 (±0.8 kJ/mol)

| isomer | relative enthalpy (kJ/mol) |
| --- | --- |
| S[C@@H]1CC[C@H]1c1cccs1 | 0 |
| S[C@@H]1CC[C@@H]1c1cccs1 | 4 |

## C5H7NO3 (±1.7 kJ/mol)

| isomer | relative enthalpy (kJ/mol) |
| --- | --- |
| CC(=O)C[C@@H](C=O)N=O | 0 |
| CC(=O)[C@@H](CC=O)N=O | 0 |
| O=CC[C@@H](N=O)[C@@H]1CO1 | 123 |
| CC#C[C@@H](C)O[N+](=O)[O-] | 270 |
| C#CCCCO[N+](=O)[O-] | 285 |

## C10H20NO2P (±1 kJ/mol)

| isomer | relative enthalpy (kJ/mol) |
| --- | --- |
| CC(=O)N[C@@H]1OC[C@@H](P(C)C)C[C@H]1C | 0 |
| CC(=O)N[C@@H]1OC[C@@H](P(C)C)C[C@@H]1C | 5 |
| CC(=O)N[C@@H]1OC[C@H](P(C)C)C[C@@H]1C | 7 |
| CC(=O)N[C@@H]1OC[C@H](P(C)C)C[C@H]1C | 17 |